Computed geometry and vibrations (gas phase, Å, at the energy minimum)

O=N[C@@H](Cc1ccccc1)C[N+](=O)[O-], C9H10N2O3:

Vibrational wavenumbers, cm⁻¹: 30, 38, 47, 57, 98, 121, 172, 214, 291, 335, 350, 405, 411, 467, 510, 580, 588, 628, 692, 714, 725, 770, 816, 856, 861, 885, 931, 952, 990, 1001, 1009, 1019, 1044, 1051, 1103, 1140, 1174, 1184, 1201, 1231, 1235, 1293, 1318, 1338, 1353, 1370, 1396, 1416, 1462, 1489, 1498, 1534, 1600, 1622, 1634, 1654, 3046, 3084, 3096, 3100, 3164, 3168, 3170, 3190, 3199, 3211
Zero-point energy: 5.042 eV
Entropy at 298.15 K (vibrations below 60 cm^-1 counted as 60): 477.2 J/(mol K)
Rotational constants (GHz): 1.257, 0.382, 0.346

24
O=N[C@@H](Cc1ccccc1)C[N+](=O)[O-]
C -1.8939 -0.5567 -0.0445
C -2.8271 -0.2880 0.9487
H -3.1907 -0.1696 3.0625
H -3.8368 -0.0144 0.6776
N 1.6439 -0.3185 -2.7054
H 0.0002 -1.8317 -1.5635
H -0.8768 -0.8062 3.6681
N 1.9566 2.3429 -1.1546
C -1.1658 -0.7331 2.6292
O 1.2469 2.7382 -2.0655
H 0.0106 0.6317 -1.8901
C -0.2333 -1.0013 1.6312
H 1.2933 -1.6942 -0.3828
C 0.8796 0.1084 -1.4888
C -0.5868 -0.9172 0.2863
O 2.7724 0.0999 -2.7492
H -2.1843 -0.4939 -1.0860
O 2.8728 2.9661 -0.6495
C -2.4645 -0.3756 2.2896
H 1.0928 1.2004 0.3426
H 0.7761 -1.2859 1.9006
C 1.6626 0.9990 -0.5627
H 2.6285 0.5808 -0.2966
C 0.4236 -1.1810 -0.7975

O=N[C@@H](Cc1cccs1)C(F)F, C7H7F2NOS:

Vibrational wavenumbers, cm⁻¹: 26, 47, 58, 77, 88, 169, 253, 275, 296, 342, 417, 460, 533, 562, 588, 605, 634, 701, 713, 762, 835, 850, 871, 918, 1001, 1038, 1062, 1094, 1109, 1130, 1144, 1186, 1226, 1276, 1282, 1324, 1359, 1392, 1400, 1438, 1480, 1484, 1582, 1598, 3053, 3086, 3104, 3111, 3209, 3227, 3257
Zero-point energy: 3.641 eV
Entropy at 298.15 K (vibrations below 60 cm^-1 counted as 60): 454.9 J/(mol K)
Rotational constants (GHz): 1.636, 0.464, 0.404

19
O=N[C@@H](Cc1cccs1)C(F)F
C -0.0271 -0.9250 -1.7674
F 1.0321 0.6294 3.6775
H -1.7107 0.2662 0.9071
H -0.9511 -1.3147 0.7786
H 0.5154 -0.9097 -3.9156
C 0.0037 0.1510 2.9363
C -0.8042 -0.2491 0.5914
C 0.1233 -0.3700 -3.0681
C 0.3507 0.2512 1.4695
H -0.2915 1.5891 -3.9793
C -0.5518 -0.0399 -0.8670
H 0.6415 1.2722 1.2203
H 0.2447 -1.9365 -1.5041
C -0.2872 0.9299 -3.1283
S -0.8586 1.4802 -1.6117
H -0.2057 -0.8678 3.2605
F -1.0809 0.9209 3.2026
O 2.3628 -0.2022 0.5552
N 1.4946 -0.6752 1.2425

O=N[C@@H](Cc1cccs1)C1CCC1, C10H13NOS:

Vibrational wavenumbers, cm⁻¹: 21, 39, 55, 69, 77, 137, 151, 253, 271, 292, 328, 391, 446, 507, 566, 583, 618, 653, 702, 711, 760, 787, 810, 831, 850, 871, 911, 917, 940, 963, 986, 999, 1042, 1062, 1085, 1096, 1114, 1132, 1187, 1208, 1222, 1243, 1261, 1264, 1272, 1286, 1293, 1297, 1334, 1359, 1388, 1398, 1475, 1483, 1484, 1492, 1518, 1581, 1587, 3043, 3048, 3054, 3059, 3065, 3072, 3097, 3118, 3125, 3138, 3209, 3226, 3257
Zero-point energy: 5.776 eV
Entropy at 298.15 K (vibrations below 60 cm^-1 counted as 60): 477.8 J/(mol K)
Rotational constants (GHz): 1.506, 0.377, 0.331

26
O=N[C@@H](Cc1cccs1)C1CCC1
H 2.6001 0.1418 -1.8463
H 1.1592 -0.8236 -4.2309
H -2.3960 3.6802 3.0829
H 1.4735 -1.7200 -0.6304
S -0.8466 2.7249 1.4590
H 2.2072 -1.8784 -3.2665
C 0.2000 -1.7548 -2.4017
C -1.8224 2.7959 2.8644
H -0.7490 -1.2994 -2.6850
C -0.8659 0.6894 2.9912
C 1.3726 -1.1806 -3.2268
O -2.0197 -1.6273 0.1370
C -0.3042 1.1341 1.8264
H -0.8818 0.2292 -0.6955
H 1.0156 0.7840 -2.3262
C 0.7939 -1.0501 -1.1615
H 1.2833 1.0844 0.3938
H -2.2702 1.4808 4.5123
H -0.6651 -0.2902 3.3990
C 0.6033 0.3937 0.8949
C -0.1509 -0.3941 -0.1735
C 1.5815 -0.1250 -2.1184
H 0.0778 -2.8342 -2.3611
C -1.7361 1.6430 3.5891
N -0.8761 -1.5006 0.5042
H 1.2162 -0.3030 1.4696

O=N[C@@H](Cc1cccs1)OC(F)(F)F, C7H6F3NO2S:

Vibrational wavenumbers, cm⁻¹: 21, 35, 37, 67, 101, 116, 180, 220, 257, 311, 322, 421, 438, 465, 515, 575, 590, 610, 629, 687, 703, 711, 761, 784, 832, 844, 868, 876, 919, 965, 1039, 1066, 1098, 1149, 1171, 1203, 1216, 1246, 1276, 1301, 1322, 1358, 1396, 1414, 1476, 1483, 1584, 1622, 3059, 3079, 3115, 3212, 3228, 3258
Zero-point energy: 3.548 eV
Entropy at 298.15 K (vibrations below 60 cm^-1 counted as 60): 480.8 J/(mol K)
Rotational constants (GHz): 1.014, 0.408, 0.341

20
O=N[C@@H](Cc1cccs1)OC(F)(F)F
C 1.8402 -2.2437 -0.7558
H 2.6015 -2.5009 -1.4753
H 0.4419 -1.0974 -2.0407
C -1.4107 -0.5241 0.0921
C 0.6722 -1.4927 -1.0627
F -0.1306 3.4044 0.7222
C 0.3998 2.5195 -0.1240
S 0.5254 -2.0505 1.4216
O -0.4875 1.5853 -0.5161
F 0.8285 3.1541 -1.1946
O -2.8085 2.4474 0.1077
F 1.4494 1.9768 0.4980
H 2.6520 -3.1843 1.0604
N -2.5226 1.5147 0.8049
H -2.1137 -0.9685 0.7961
C -1.1721 0.9168 0.5157
C 1.8935 -2.6093 0.5578
H -0.6287 0.9673 1.4610
H -1.8888 -0.5069 -0.8881
C -0.1411 -1.3082 0.0198

O=N[C@@H](Cc1cccs1)c1ccc(Cl)cc1, C12H10ClNOS:

Vibrational wavenumbers, cm⁻¹: 19, 28, 33, 53, 79, 91, 142, 172, 266, 287, 297, 321, 342, 402, 414, 472, 496, 521, 555, 575, 622, 641, 696, 708, 710, 731, 761, 815, 835, 841, 843, 869, 916, 953, 961, 980, 984, 1030, 1036, 1063, 1097, 1120, 1121, 1149, 1198, 1212, 1220, 1275, 1282, 1311, 1328, 1340, 1374, 1397, 1441, 1481, 1487, 1531, 1582, 1590, 1622, 1648, 3046, 3066, 3102, 3182, 3193, 3208, 3213, 3214, 3225, 3256
Zero-point energy: 5.212 eV
Entropy at 298.15 K (vibrations below 60 cm^-1 counted as 60): 514.6 J/(mol K)
Rotational constants (GHz): 0.559, 0.293, 0.215

26
O=N[C@@H](Cc1cccs1)c1ccc(Cl)cc1
H -0.4361 -1.7932 -1.5227
H -1.7280 0.1902 -1.3759
H 0.7413 0.1778 2.2627
C 0.2264 2.9290 -1.1253
S -1.7556 -2.2243 1.3172
H -3.2896 -1.2781 2.9599
N 1.6104 -1.7903 -2.0318
C -0.8302 0.7870 -1.2832
C -2.2996 -1.1689 2.5517
C -1.3351 -0.2696 2.9017
C 0.8134 -1.8850 0.2503
C 0.4857 -1.3400 -1.1538
C -0.9300 2.1730 -1.2520
C -0.2107 -1.4670 1.2536
C 1.4730 2.3241 -1.0300
H 1.7882 -1.5033 0.5567
H 2.5258 0.4626 -0.9844
H 2.3605 2.9325 -0.9394
Cl 0.1153 4.6561 -1.0881
C 1.5574 0.9381 -1.0540
O 1.3229 -2.7409 -2.7150
C -0.1381 -0.4393 2.1519
H -1.8893 2.6630 -1.3254
C 0.4074 0.1582 -1.1803
H -1.4713 0.4807 3.6647
H 0.8858 -2.9725 0.1908

O=N[C@@H](Cc1ccncc1)B(O)O, C7H9BN2O3:

Vibrational wavenumbers, cm⁻¹: 25, 37, 75, 89, 132, 181, 225, 250, 336, 364, 385, 390, 423, 494, 540, 595, 644, 657, 679, 698, 742, 766, 814, 854, 881, 892, 983, 1005, 1008, 1010, 1031, 1042, 1064, 1095, 1106, 1126, 1229, 1232, 1242, 1248, 1284, 1357, 1375, 1383, 1447, 1452, 1488, 1532, 1575, 1608, 1648, 3000, 3059, 3116, 3171, 3173, 3203, 3204, 3787, 3843
Zero-point energy: 4.544 eV
Entropy at 298.15 K (vibrations below 60 cm^-1 counted as 60): 455.0 J/(mol K)
Rotational constants (GHz): 1.269, 0.570, 0.483

22
O=N[C@@H](Cc1ccncc1)B(O)O
H -0.3414 3.6651 -0.7293
N 0.1930 -2.3463 -0.3263
H 0.1107 -2.2793 1.7111
N 0.5997 2.4955 -2.1318
C 0.1415 2.7107 -0.8965
O -2.6370 -1.6258 0.5338
C 1.2048 1.3247 -2.3464
H 1.8746 -0.5780 -1.6160
B -1.5598 -1.0415 1.1032
C -0.0555 -1.5510 0.9058
H 1.5772 1.1599 -3.3494
C 0.8854 0.5760 -0.0875
H -0.1443 2.0304 1.1198
C 1.0165 -0.4603 0.9976
C 1.3730 0.3478 -1.3728
O -0.6619 -3.1686 -0.5742
H -2.3852 -2.3992 0.0183
H 0.9334 0.0180 1.9720
H 2.0003 -0.9271 0.9368
O -1.7263 0.0149 1.9416
C 0.2561 1.7965 0.1437
H -2.6549 0.2376 2.0465